A relaxed molecule, calculated positions (Å). Atoms in the order of the SMILES, hydrogens last

# CCCBC=O

atom  x (Å)   y (Å)   z (Å)
C1    0.958   0.549   1.327
C2    0.229   -0.724  0.919
C3    0.322   -0.973  -0.584
B4    -0.400  0.027   -1.532
C5    -1.483  1.046   -1.005
O6    -2.556  0.577   -0.656
H7    0.901   0.718   2.402
H8    0.532   1.424   0.835
H9    2.012   0.497   1.051
H10   -0.820  -0.658  1.211
H11   0.652   -1.571  1.462
H12   -0.134  -1.940  -0.846
H13   1.364   -1.087  -0.902
H14   -0.239  -0.034  -2.713
H15   -1.340  2.145   -0.968

Double bond: C5=O6

Angles: C1–C2–C3 112°, C2–C3–B4 118°, C3–B4–C5 122°, B4–C5–O6 117°